# Enthalpies of isomers, calculated (gas phase, 298.15 K)

## C7H9N5O5S (±0.8 kcal/mol)

isomer: ΔH relative to the lowest isomer listed (kcal/mol)
COC(=O)c1cnnc(NC(=O)CS(N)(=O)=O)n1: 0.0
CO[C@H](Oc1nc(O)[nH]c1S)[C@@H](O)c1nnon1: 56.5
NC(=O)c1nnoc1S(=O)(=O)NC1(/C=N/O)CC1: 79.7
CS(=O)(=O)c1cc([N+](=O)[O-])c(/C=N/O)c(NN)n1: 110.3

## C10H10N2O (±0.2 kcal/mol)

N#Cc1ccc(/C=C\OCN)cc1: 0.0
N#Cc1ccc(/C=C/OCN)cc1: 0.3